Proton affinities (calculated, gas phase, 298.15 K, from a machine-learned potential, ±1.8 kJ/mol)

**CS(=O)(=O)C1OC1S**

{"ion_formed": "CS(=O)(=[OH+])C1OC1S", "atom": "O", "proton_affinity_kj_per_mol": 783.1}

**CSC1OC1C=O**

{"ion_formed": "C[SH+]C1OC1C=O", "atom": "S", "proton_affinity_kj_per_mol": 795.0}
{"ion_formed": "CSC1OC1C=[OH+]", "atom": "O", "proton_affinity_kj_per_mol": 787.5}

**CSC1OC1S(C)(=O)=O**

{"ion_formed": "C[SH+]C1OC1S(C)(=O)=O", "atom": "S", "proton_affinity_kj_per_mol": 814.2}
{"ion_formed": "CSC1OC1S(C)(=O)=[OH+]", "atom": "O", "proton_affinity_kj_per_mol": 796.5}

**FC1OC1Cl**

{"ion_formed": "FC1[OH+]C1Cl", "atom": "O", "proton_affinity_kj_per_mol": 699.3}

**FCC1OC1C1CO1**

{"ion_formed": "FCC1[OH+]C1C1CO1", "atom": "O", "proton_affinity_kj_per_mol": 811.3}
{"ion_formed": "FCC1OC1C1C[OH+]1", "atom": "O", "proton_affinity_kj_per_mol": 802.4}

**N#CC1OC1CF**

{"ion_formed": "[NH+]#CC1OC1CF", "atom": "N", "proton_affinity_kj_per_mol": 771.6}
{"ion_formed": "N#CC1[OH+]C1CF", "atom": "O", "proton_affinity_kj_per_mol": 711.3}

**N#CC1OC1[SiH3]**

{"ion_formed": "[NH+]#CC1OC1[SiH3]", "atom": "N", "proton_affinity_kj_per_mol": 769.0}
{"ion_formed": "N#CC1[OH+]C1[SiH3]", "atom": "O", "proton_affinity_kj_per_mol": 727.0}

**N#CCC1OC1F**

{"ion_formed": "[NH+]#CCC1OC1F", "atom": "N", "proton_affinity_kj_per_mol": 778.1}
{"ion_formed": "N#CCC1[OH+]C1F", "atom": "O", "proton_affinity_kj_per_mol": 720.5}

**NC(=O)C1OC1C1CC1**

{"ion_formed": "NC(=[OH+])C1OC1C1CC1", "atom": "O", "proton_affinity_kj_per_mol": 875.8}
{"ion_formed": "NC(=O)C1[OH+]C1C1CC1", "atom": "O", "proton_affinity_kj_per_mol": 839.7}

**NC(=O)C1OC1CCl**

{"ion_formed": "NC(=[OH+])C1OC1CCl", "atom": "O", "proton_affinity_kj_per_mol": 857.0}

**NC(=O)C1OC1F**

{"ion_formed": "NC(=[OH+])C1OC1F", "atom": "O", "proton_affinity_kj_per_mol": 832.3}